## Electron affinities of radicals (calculated, isolated molecules, 298.15 K, ±2 kJ/mol)

radical: anion | electron affinity (kJ/mol)
C[C](N)C=O: C[C-](N)C=O | 96
CC([NH])C=O: CC([NH-])C=O | 148
C[C](S)C=O: C[C-](S)C=O | 167
C[C](C=O)c1ccc(N)cc1: C[C-](C=O)c1ccc(N)cc1 | 171
CC(C=O)c1ccc([NH])cc1: CC(C=O)c1ccc([NH-])cc1 | 184
C[C](C=O)P(C)C: C[C-](C=O)P(C)C | 201
C[C](C=O)c1ccc(F)cc1: C[C-](C=O)c1ccc(F)cc1 | 204
C[C](C=O)c1ccc(Cl)cc1: C[C-](C=O)c1ccc(Cl)cc1 | 217
C[C](C=O)c1ccncc1: C[C-](C=O)c1ccncc1 | 238
CC([S])C=O: CC([S-])C=O | 253